A relaxed molecule: computed positions (Å); atoms in the order of the SMILES, hydrogens last

## NC(=O)c1cc(C(F)(F)F)no1

Bonds of each atom but hydrogen, with their lengths:
N1: C2 1.350, H13 1.002, H14 1.004
C2: N1 1.350, O3 1.213, C4 1.486
O3: C2 1.213
C4: C2 1.486, C5 1.355, O12 1.349
C5: C4 1.355, C6 1.415, H15 1.072
C6: C5 1.415, C7 1.502, N11 1.309
C7: C6 1.502, F8 1.334, F9 1.330, F10 1.329
F8: C7 1.334
F9: C7 1.330
F10: C7 1.329
N11: C6 1.309, O12 1.378
O12: C4 1.349, N11 1.378

Double bond: C2=O3
Aromatic bonds: C4:C5, C4:O12, C5:C6, C6:N11, N11:O12

15
NC(=O)c1cc(C(F)(F)F)no1
N -0.946 2.871 0.839
C -1.200 1.569 1.090
O -2.037 1.161 1.868
C -0.362 0.610 0.325
C -0.348 -0.745 0.319
C 0.676 -1.038 -0.613
C 1.163 -2.389 -1.053
F 0.480 -3.342 -0.417
F 0.994 -2.567 -2.360
F 2.453 -2.558 -0.781
N 1.226 0.036 -1.120
O 0.568 1.091 -0.526
H -0.229 3.153 0.198
H -1.471 3.562 1.343
H -0.965 -1.413 0.887